**Geometry, computed (gas phase, Å, at the energy minimum)**

24
C8H12N2O2
C -0.87 2.27 -2.46
H 0.34 4.19 -0.91
C -1.34 -3.07 3.35
C 0.88 -2.24 0.41
H 0.64 -3.48 2.82
N -2.17 -2.90 4.14
H -0.17 2.27 -3.30
C 0.86 3.24 -0.91
C 0.60 0.79 -1.14
H -1.13 -1.80 0.95
H -1.60 1.48 -2.62
C -0.19 -2.03 1.45
O 1.13 -1.23 -0.47
H 0.05 -1.14 2.04
C -0.31 -3.26 2.33
H -0.85 2.07 -0.32
N 0.31 -0.09 -0.26
H 1.61 3.26 -1.70
O 1.54 -3.24 0.31
H -0.56 -4.14 1.73
C -0.13 2.10 -1.14
H 1.37 0.60 -1.88
H -1.39 3.23 -2.47
H 1.38 3.13 0.04
SMILES: CC(C)/C=N/OC(=O)CCC#N